Computed geometry (gas phase, Å, at the energy minimum)

O=C(c1nncs1)[C@H](F)C(F)(F)F, C5H2F4N2OS

Rotational constants (GHz): 1.401, 0.456, 0.409

15
O=C(c1nncs1)[C@H](F)C(F)(F)F C5H2F4N2OS
O -2.0561 -0.5955 0.7078
C -0.9005 -0.2882 0.5632
C 0.0128 -1.0643 -0.3035
N 1.3042 -0.8745 -0.3271
N 1.9376 -1.7248 -1.1781
C 1.0937 -2.5287 -1.7672
S -0.5467 -2.3205 -1.3300
C -0.2928 0.9193 1.2813
F -0.9751 1.1374 2.4386
C -0.4140 2.1773 0.4255
F 0.1432 3.2137 1.0408
F 0.2054 1.9985 -0.7420
F -1.6848 2.4736 0.1805
H 1.4107 -3.2724 -2.4800
H 0.7622 0.7492 1.4903

C=C(Br)/C=C/C(C)=O, C6H7BrO

Rotational constants (GHz): 2.831, 0.621, 0.511

15
C=C(Br)/C=C/C(C)=O C6H7BrO
C 3.0763 0.9939 0.5971
C 1.7766 0.8228 0.8601
Br 1.0822 1.4564 2.5055
C 0.8626 0.1706 -0.0574
C -0.4482 -0.0345 0.1267
C -1.2528 -0.7247 -0.9172
C -2.7119 -0.9186 -0.6064
O -0.7570 -1.1108 -1.9568
H 3.7421 1.4810 1.2911
H 3.4742 0.6325 -0.3411
H 1.3048 -0.1800 -0.9842
H -0.9447 0.2939 1.0300
H -3.1825 0.0469 -0.4173
H -2.8171 -1.5109 0.3034
H -3.2046 -1.4184 -1.4336

NC[C@H]1C=C1c1ccco1, C8H9NO

Rotational constants (GHz): 2.815, 0.844, 0.681

19
NC[C@H]1C=C1c1ccco1 C8H9NO
N -0.0197 -0.4918 -2.5949
C 1.1695 0.2361 -2.1470
C 1.6161 -0.2870 -0.8043
C 2.1349 0.6368 0.2625
C 0.9312 0.1766 0.4489
C -0.2729 0.0494 1.1903
C -1.3893 -0.7055 0.9741
C -2.2753 -0.4316 2.0584
C -1.6322 0.4663 2.8472
O -0.4129 0.7735 2.3403
H -0.8065 -0.2410 -2.0095
H -0.2652 -0.2233 -3.5384
H 1.0169 1.3189 -2.0652
H 1.9579 0.0700 -2.8831
H 1.9739 -1.3145 -0.8310
H 2.9587 1.2300 0.6102
H -1.5358 -1.3792 0.1482
H -3.2528 -0.8444 2.2301
H -1.8965 0.9609 3.7632